**Computed electron affinities of radicals (isolated molecules, 298.15 K, ±0.03 eV)**

| radical | anion | electron affinity (eV) |
| --- | --- | --- |
| C=CSC(C=C)C[NH] | C=CSC(C=C)C[NH-] | 1.185 |
| CC(C)C1C[C](C(N)=O)CCC1N(C)C | CC(C)C1C[C-](C(N)=O)CCC1N(C)C | 1.435 |
| CC(C)C1CC(C([NH])=O)CCC1N(C)C | CC(C)C1CC(C([NH-])=O)CCC1N(C)C | 2.936 |